# Electron affinities of radicals, computed (gas phase, 298.15 K, ±2 kJ/mol)

| radical | anion | electron affinity (kJ/mol) |
| --- | --- | --- |
| C=CC=CC(=O)C([NH])=O | C=CC=CC(=O)C([NH-])=O | 319.1 |
| C=CC=CC(=O)[C]1CO1 | C=CC=CC(=O)[C-]1CO1 | 169.4 |